Computed reaction enthalpies from bond strengths (gas phase, 298.15 K, bond dissociation enthalpies in kJ/mol, ±2 kJ/mol):

CC(C)c1ccc(C#N)s1 + chlorine, ClCl -> hydrogen chloride, Cl + CC(C)c1sc(C#N)cc1Cl
Broken: H-C in CC(C)c1ccc(C#N)s1 485.5, Cl-Cl in chlorine, ClCl 242.0
Formed: H-Cl in hydrogen chloride, Cl 431.1, C-Cl in CC(C)c1sc(C#N)cc1Cl 410.4
ΔH = 727.5 - 841.5 = -114.0 kJ/mol